# Bond dissociation enthalpies, calculated (gas phase, 298.15 K, some bonds left out, ±0.02 eV)

## CC1C2CCCCC12F

{"bond": "C-F", "radicals_formed": "CC1[C]2CCCCC21 + fluorine atom, [F]", "bond_dissociation_enthalpy_ev": 5.190}
{"bond": "C-H", "radicals_formed": "CC1[C]2CCCCC21F + hydrogen atom, [H]", "bond_dissociation_enthalpy_ev": 4.652}
{"bond": "C-H", "radicals_formed": "C[C]1C2CCCCC12F + hydrogen atom, [H]", "bond_dissociation_enthalpy_ev": 4.557}
{"bond": "C-H", "radicals_formed": "[CH2]C1C2CCCCC12F + hydrogen atom, [H]", "bond_dissociation_enthalpy_ev": 4.264}
{"bond": "C-C", "radicals_formed": "methyl radical, [CH3] + FC12[CH]C1CCCC2", "bond_dissociation_enthalpy_ev": 4.249}
{"bond": "C-H", "radicals_formed": "CC1C2CC[CH]CC12F + hydrogen atom, [H]", "bond_dissociation_enthalpy_ev": 4.227}
{"bond": "C-H", "radicals_formed": "CC1C2C[CH]CCC12F + hydrogen atom, [H]", "bond_dissociation_enthalpy_ev": 4.224}
{"bond": "C-H", "radicals_formed": "CC1C2[CH]CCCC12F + hydrogen atom, [H]", "bond_dissociation_enthalpy_ev": 4.147}
{"bond": "C-H", "radicals_formed": "CC1C2CCC[CH]C12F + hydrogen atom, [H]", "bond_dissociation_enthalpy_ev": 4.145}

## COCC(C)(C)CO

{"bond": "O-H", "radicals_formed": "COCC(C)(C)C[O] + hydrogen atom, [H]", "bond_dissociation_enthalpy_ev": 4.573}
{"bond": "C-H", "radicals_formed": "[CH2]C(C)(CO)COC + hydrogen atom, [H]", "bond_dissociation_enthalpy_ev": 4.437}
{"bond": "C-H", "radicals_formed": "[CH2]OCC(C)(C)CO + hydrogen atom, [H]", "bond_dissociation_enthalpy_ev": 4.204}
{"bond": "C-O", "radicals_formed": "[CH2]C(C)(C)COC + hydroxyl radical, [OH]", "bond_dissociation_enthalpy_ev": 4.193}
{"bond": "C-H", "radicals_formed": "CO[CH]C(C)(C)CO + hydrogen atom, [H]", "bond_dissociation_enthalpy_ev": 4.173}
{"bond": "C-H", "radicals_formed": "COCC(C)(C)[CH]O + hydrogen atom, [H]", "bond_dissociation_enthalpy_ev": 4.086}
{"bond": "C-C", "radicals_formed": "COC[C](C)CO + methyl radical, [CH3]", "bond_dissociation_enthalpy_ev": 3.869}
{"bond": "C-O", "radicals_formed": "methoxy radical, C[O] + [CH2]C(C)(C)CO", "bond_dissociation_enthalpy_ev": 3.812}
{"bond": "C-C", "radicals_formed": "COC[C](C)C + [CH2]O", "bond_dissociation_enthalpy_ev": 3.773}
{"bond": "C-C", "radicals_formed": "[CH2]OC + C[C](C)CO", "bond_dissociation_enthalpy_ev": 3.750}
{"bond": "C-O", "radicals_formed": "methyl radical, [CH3] + CC(C)(C[O])CO", "bond_dissociation_enthalpy_ev": 3.674}

## CC1CN(O)CCO1

{"bond": "C-H", "radicals_formed": "[CH2]C1CN(O)CCO1 + hydrogen atom, [H]", "bond_dissociation_enthalpy_ev": 4.465}
{"bond": "C-H", "radicals_formed": "CC1CN(O)C[CH]O1 + hydrogen atom, [H]", "bond_dissociation_enthalpy_ev": 4.207}
{"bond": "C-H", "radicals_formed": "CC1[CH]N(O)CCO1 + hydrogen atom, [H]", "bond_dissociation_enthalpy_ev": 4.183}
{"bond": "C-H", "radicals_formed": "CC1CN(O)[CH]CO1 + hydrogen atom, [H]", "bond_dissociation_enthalpy_ev": 4.180}
{"bond": "C-H", "radicals_formed": "C[C]1CN(O)CCO1 + hydrogen atom, [H]", "bond_dissociation_enthalpy_ev": 4.159}
{"bond": "C-C", "radicals_formed": "methyl radical, [CH3] + ON1C[CH]OCC1", "bond_dissociation_enthalpy_ev": 3.888}
{"bond": "O-H", "radicals_formed": "CC1CN([O])CCO1 + hydrogen atom, [H]", "bond_dissociation_enthalpy_ev": 3.270}
{"bond": "N-O", "radicals_formed": "CC1C[N]CCO1 + hydroxyl radical, [OH]", "bond_dissociation_enthalpy_ev": 2.723}

## BCCCO

{"bond": "B-H", "radicals_formed": "[BH]CCCO + hydrogen atom, [H]", "bond_dissociation_enthalpy_ev": 4.507}
{"bond": "C-B", "radicals_formed": "[BH2] + [CH2]CCO", "bond_dissociation_enthalpy_ev": 4.467}
{"bond": "C-H", "radicals_formed": "BCC[CH]O + hydrogen atom, [H]", "bond_dissociation_enthalpy_ev": 4.128}
{"bond": "C-O", "radicals_formed": "BCC[CH2] + hydroxyl radical, [OH]", "bond_dissociation_enthalpy_ev": 4.094}
{"bond": "C-H", "radicals_formed": "B[CH]CCO + hydrogen atom, [H]", "bond_dissociation_enthalpy_ev": 3.876}
{"bond": "C-C", "radicals_formed": "BC[CH2] + [CH2]O", "bond_dissociation_enthalpy_ev": 3.706}
{"bond": "C-C", "radicals_formed": "B[CH2] + [CH2]CO", "bond_dissociation_enthalpy_ev": 3.492}

## c1coc(C2CN2)c1

{"bond": "C-H", "radicals_formed": "[c]1ccoc1C1CN1 + hydrogen atom, [H]", "bond_dissociation_enthalpy_ev": 5.215}
{"bond": "C-H", "radicals_formed": "[c]1ccc(C2CN2)o1 + hydrogen atom, [H]", "bond_dissociation_enthalpy_ev": 5.205}
{"bond": "C-H", "radicals_formed": "[c]1coc(C2CN2)c1 + hydrogen atom, [H]", "bond_dissociation_enthalpy_ev": 5.199}
{"bond": "C-C", "radicals_formed": "[c]1ccco1 + [CH]1CN1", "bond_dissociation_enthalpy_ev": 5.150}
{"bond": "C-H", "radicals_formed": "[CH]1NC1c1ccco1 + hydrogen atom, [H]", "bond_dissociation_enthalpy_ev": 4.525}
{"bond": "C-H", "radicals_formed": "c1coc([C]2CN2)c1 + hydrogen atom, [H]", "bond_dissociation_enthalpy_ev": 4.209}
{"bond": "N-H", "radicals_formed": "c1coc(C2C[N]2)c1 + hydrogen atom, [H]", "bond_dissociation_enthalpy_ev": 4.141}

## CC=C[SiH3]

{"bond": "C-H", "radicals_formed": "C[C]=C[SiH3] + hydrogen atom, [H]", "bond_dissociation_enthalpy_ev": 4.602}
{"bond": "C-H", "radicals_formed": "CC=[C][SiH3] + hydrogen atom, [H]", "bond_dissociation_enthalpy_ev": 4.494}
{"bond": "C-C", "radicals_formed": "methyl radical, [CH3] + [CH]=C[SiH3]", "bond_dissociation_enthalpy_ev": 4.299}
{"bond": "C-Si", "radicals_formed": "[CH]=CC + [SiH3]", "bond_dissociation_enthalpy_ev": 4.236}
{"bond": "Si-H", "radicals_formed": "CC=C[SiH2] + hydrogen atom, [H]", "bond_dissociation_enthalpy_ev": 3.918}
{"bond": "C-H", "radicals_formed": "[CH2]C=C[SiH3] + hydrogen atom, [H]", "bond_dissociation_enthalpy_ev": 3.775}

## C=C(C)BCCC#N

{"bond": "C-C", "radicals_formed": "[CH2]CBC(=C)C + [C]#N", "bond_dissociation_enthalpy_ev": 5.233}
{"bond": "C-B", "radicals_formed": "C=[C]C + [BH]CCC#N", "bond_dissociation_enthalpy_ev": 4.917}
{"bond": "C-H", "radicals_formed": "[CH]=C(C)BCCC#N + hydrogen atom, [H]", "bond_dissociation_enthalpy_ev": 4.742}
{"bond": "B-H", "radicals_formed": "C=C(C)[B]CCC#N + hydrogen atom, [H]", "bond_dissociation_enthalpy_ev": 4.543}
{"bond": "C-B", "radicals_formed": "[BH]C(=C)C + [CH2]CC#N", "bond_dissociation_enthalpy_ev": 4.519}
{"bond": "C-H", "radicals_formed": "C=C(C)B[CH]CC#N + hydrogen atom, [H]", "bond_dissociation_enthalpy_ev": 3.983}
{"bond": "C-H", "radicals_formed": "C=C(C)BC[CH]C#N + hydrogen atom, [H]", "bond_dissociation_enthalpy_ev": 3.930}
{"bond": "C-H", "radicals_formed": "[CH2]C(=C)BCCC#N + hydrogen atom, [H]", "bond_dissociation_enthalpy_ev": 3.876}
{"bond": "C-C", "radicals_formed": "C=[C]BCCC#N + methyl radical, [CH3]", "bond_dissociation_enthalpy_ev": 3.789}
{"bond": "C-C", "radicals_formed": "[CH2]BC(=C)C + [CH2]C#N", "bond_dissociation_enthalpy_ev": 3.251}

## CSC=C[N+](=O)[O-]

{"bond": "C-H", "radicals_formed": "CSC=[C][N+](=O)[O-] + hydrogen atom, [H]", "bond_dissociation_enthalpy_ev": 5.065}
{"bond": "C-H", "radicals_formed": "CS[C]=C[N+](=O)[O-] + hydrogen atom, [H]", "bond_dissociation_enthalpy_ev": 4.578}
{"bond": "C-H", "radicals_formed": "[CH2]SC=C[N+](=O)[O-] + hydrogen atom, [H]", "bond_dissociation_enthalpy_ev": 4.121}
{"bond": "C-S", "radicals_formed": "C[S] + [CH]=C[N+](=O)[O-]", "bond_dissociation_enthalpy_ev": 3.870}
{"bond": "C-N", "radicals_formed": "[CH]=CSC + O=[N+][O-]", "bond_dissociation_enthalpy_ev": 3.167}
{"bond": "C-S", "radicals_formed": "methyl radical, [CH3] + O=[N+]([O-])C=C[S]", "bond_dissociation_enthalpy_ev": 3.047}